Bonds broken and formed, computed (gas phase, 298.15 K, bond dissociation enthalpies in kcal/mol, from a machine-learned potential, ±0.5 kcal/mol):

CCC(Cl)C(C)(C)C + BrBr → Br + CC(C)(C)C(Cl)CCBr; broken H-C in CCC(Cl)C(C)(C)C 101.7, Br-Br in BrBr 46.0; formed H-Br in Br 87.2, C-Br in CC(C)(C)C(Cl)CCBr 72.0; ΔH 147.7 - 159.2 = -11.5 kcal/mol

CCC(Cl)C1CO1 + BrBr → ClC(Br)C1CO1 + CCBr; broken C-C in CCC(Cl)C1CO1 87.5, Br-Br in BrBr 46.0; formed C-Br in ClC(Br)C1CO1 63.3, C-Br in CCBr 70.9; ΔH 133.5 - 134.2 = -0.7 kcal/mol

CCC(Cl)CCOC + F → CCC(Cl)CCF + CO; broken C-O in CCC(Cl)CCOC 86.8, F-H in F 136.3; formed C-F in CCC(Cl)CCF 113.4, O-H in CO 104.7; ΔH 223.1 - 218.1 = 5.0 kcal/mol

CCC(N)Cl + BrBr → NC(Cl)CBr + CBr; broken C-C in CCC(N)Cl 90.0, Br-Br in BrBr 46.0; formed C-Br in NC(Cl)CBr 69.6, C-Br in CBr 70.2; ΔH 136.0 - 139.8 = -3.8 kcal/mol

CCCC(Cl)C(F)F + F → FCCC(Cl)C(F)F + C; broken C-C in CCCC(Cl)C(F)F 90.0, F-H in F 136.3; formed C-F in FCCC(Cl)C(F)F 113.4, C-H in C 104.7; ΔH 226.3 - 218.1 = 8.2 kcal/mol